Calculated conformers (gas phase, atoms numbered as in the SMILES, hydrogens last, machine-learned potential, ±0.1 kcal/mol)

**C[Si](C)(C)N1CCC[C@@H](NO)C1**

| conformer | shape | relative energy (kcal/mol) |
| --- | --- | --- |
| 1 | C1-Si2-N5-C6 -164°; C8-C9-N10-O11 -178°; C9-N10-O11-H30 125°; Si2 on N5 equatorial; N10 on C9 axial | 0.00 |
| 2 | C1-Si2-N5-C6 45°; C8-C9-N10-O11 -165°; C9-N10-O11-H30 -127°; Si2 on N5 equatorial; N10 on C9 equatorial | 0.72 |
| 3 | C1-Si2-N5-C6 -73°; C8-C9-N10-O11 -72°; C9-N10-O11-H30 124°; Si2 on N5 equatorial; N10 on C9 equatorial | 1.58 |
| 4 | C1-Si2-N5-C6 -44°; C8-C9-N10-O11 -72°; C9-N10-O11-H30 124°; Si2 on N5 axial; N10 on C9 equatorial | 1.79 |
| 5 | C1-Si2-N5-C6 -73°; C8-C9-N10-O11 70°; C9-N10-O11-H30 -124°; Si2 on N5 equatorial; N10 on C9 equatorial | 2.00 |

**C#CCCCCS**

| conformer | shape | relative energy (kcal/mol) |
| --- | --- | --- |
| 1 | C2-C3-C4-C5 -54°; C3-C4-C5-C6 -55°; C4-C5-C6-S7 -57°; C5-C6-S7-H17 -59° | 0.00 |
| 2 | C2-C3-C4-C5 -63°; C3-C4-C5-C6 179°; C4-C5-C6-S7 64°; C5-C6-S7-H17 66° | 0.20 |
| 3 | C2-C3-C4-C5 57°; C3-C4-C5-C6 56°; C4-C5-C6-S7 63°; C5-C6-S7-H17 -72° | 0.28 |
| 4 | C2-C3-C4-C5 -63°; C3-C4-C5-C6 179°; C4-C5-C6-S7 -180°; C5-C6-S7-H17 -62° | 0.38 |
| 5 | C2-C3-C4-C5 -63°; C3-C4-C5-C6 -179°; C4-C5-C6-S7 -64°; C5-C6-S7-H17 -64° | 0.39 |

**Cc1ccc(CCN=O)cc1**

| conformer | shape | relative energy (kcal/mol) |
| --- | --- | --- |
| 1 | C4-C5-C6-C7 89°; C5-C6-C7-N8 -180°; C6-C7-N8-O9 0° | 0.00 |
| 2 | C4-C5-C6-C7 89°; C5-C6-C7-N8 175°; C6-C7-N8-O9 114° | 0.25 |
| 3 | C4-C5-C6-C7 88°; C5-C6-C7-N8 69°; C6-C7-N8-O9 -127° | 0.34 |
| 4 | C4-C5-C6-C7 -91°; C5-C6-C7-N8 70°; C6-C7-N8-O9 133° | 1.30 |
| 5 | C4-C5-C6-C7 85°; C5-C6-C7-N8 69°; C6-C7-N8-O9 127° | 1.30 |